## Electron affinities of radicals, computed (isolated molecules, 298.15 K, ±0.02 eV)

| radical | anion | electron affinity (eV) |
| --- | --- | --- |
| CCc1ccnc([S])n1 | CCc1ccnc([S-])n1 | 2.724 |
| CCCCCC[CH]C#N | CCCCCC[CH-]C#N | 1.397 |
| C=CC([O])CC(=O)CF | C=CC([O-])CC(=O)CF | 2.813 |
| C=CC(O)[CH]C(=O)CF | C=CC(O)[CH-]C(=O)CF | 2.580 |
| C=CC(O)CC(=O)[CH]F | C=CC(O)CC(=O)[CH-]F | 2.277 |
| [NH]C1CCN([N+](=O)[O-])C1 | [NH-]C1CCN([N+](=O)[O-])C1 | 1.619 |
| [NH]Cc1nc(Br)cs1 | [NH-]Cc1nc(Br)cs1 | 1.682 |
| CC([O])=CC(F)(F)F | CC([O-])=CC(F)(F)F | 2.711 |